Geometry, calculated (isolated molecules, Å, at the energy minimum)

22
C7H11O3P
C 1.0427 -2.1062 -1.7684
H -1.7290 0.0041 0.4315
O -0.0245 -2.2081 -2.3105
H -2.1052 2.5139 0.0028
H 0.2503 2.6852 2.3286
O 2.2051 -2.4178 -2.3773
P 0.1505 1.5484 0.1847
C -0.7696 -0.0367 -0.0895
H 0.4115 0.9408 2.5173
H 1.8407 -2.4009 0.1657
H 1.9748 -2.7148 -3.2665
C 0.0350 -1.2308 0.3607
H -1.1921 1.6525 2.2409
H -0.8316 3.7299 -0.2154
H -1.2054 2.6126 -1.5252
C -0.1321 1.7235 1.9889
H -0.9821 -0.1360 -1.1562
O -0.7155 -2.5475 2.3244
C -0.3606 -1.9343 1.3984
C -1.1276 2.7065 -0.4427
H 1.9716 -0.7652 -0.4318
C 1.2931 -1.6189 -0.3601

Structure: CP(C)CC(=C=O)CC(=O)O

39
C15H15N3O4S2
C 0.3094 -1.3345 3.7076
H -0.7060 -1.4084 -0.5699
O 1.1010 -0.6283 -1.0260
H 0.6584 -2.4468 -0.1375
H -1.4366 2.7739 -4.7270
H -4.5690 0.4691 -2.3004
C 0.3005 -1.4097 -0.1598
H 2.8256 -1.7363 -0.8100
C -3.7056 0.0306 -0.3839
N -0.3298 2.5406 -2.9937
H -1.3945 -1.5223 2.3527
C -1.4638 1.3822 -1.2348
C 1.8607 -0.9328 1.6590
C -2.5733 1.2526 -2.0982
O 0.6765 1.8102 0.9139
H 0.4744 -2.2293 4.3017
C -1.5920 0.7957 0.0543
S -0.3044 0.8495 1.3271
C -3.7173 0.5651 -1.6437
H 2.6740 0.8698 0.7851
H -0.1356 -2.7407 2.1117
C 2.7992 -0.2063 0.7149
H 3.8367 -0.4545 0.9361
C 0.3790 -0.8636 1.2628
C -0.3197 -1.6892 2.3421
H -4.5553 -0.5138 0.0028
H 2.5597 0.7550 -2.3820
H -0.3191 -0.6420 4.2572
O -0.9830 1.0225 2.5716
O 4.4090 0.1590 -1.8192
C -1.4632 2.3643 -3.7261
S 1.9102 -0.4925 3.4082
C 2.4846 -0.6984 -0.7044
H 0.5516 2.2021 -1.1756
H 2.0985 -2.0014 1.5868
C 3.2080 0.1438 -1.7302
N -2.5654 1.7627 -3.3612
N -2.6491 0.1388 0.4610
C -0.3344 2.0635 -1.7730

Structure: O=C[C@H]1C[C@H]2SCC[C@]2(S(=O)(=O)c2nccc3ncncc23)CO1